Calculated positions (Å) and forces (eV/Å, ±0.009), distorted molecules. Atoms in the order of the SMILES, hydrogens last

**N#Cc1ccc([SiH2]CN)cc1**

Energy above the relaxed shape: 11.59 eV

atom x y z Fx Fy Fz
N1 2.88 -3.94 1.92 15.49 -15.58 9.39
C2 2.22 -3.27 1.51 -17.60 17.80 -9.82
C3 1.25 -2.15 1.01 6.63 -1.27 -1.40
C4 2.08 -0.97 0.30 -29.46 -7.70 -5.21
C5 1.10 -0.15 -0.05 -3.22 7.74 -4.76
C6 -0.47 -0.22 -0.31 5.94 -7.57 4.63
Si7 -1.68 0.78 -1.09 0.63 4.07 4.38
C8 -1.07 2.65 -0.58 -7.43 -4.28 5.75
N9 0.07 3.01 -1.04 4.34 -5.78 -11.24
C10 -0.83 -1.57 0.33 -8.71 8.40 -4.77
C11 -0.08 -2.42 0.91 4.24 -4.76 3.39
H12 2.80 -0.89 0.59 25.40 3.37 8.90
H13 1.35 0.97 -0.45 0.09 -2.56 1.00
H14 -2.93 0.45 -0.50 -1.13 -0.30 0.12
H15 -1.53 0.80 -2.37 0.13 -0.35 -5.28
H16 -1.90 3.39 -0.56 0.12 -0.27 -0.14
H17 -0.87 2.41 0.68 -0.80 0.59 -3.03
H18 0.24 3.26 -2.16 -1.20 -1.37 3.50
H19 0.34 3.74 -0.68 4.12 9.66 5.02
H20 -2.05 -1.61 0.35 2.89 -0.73 0.02
H21 -0.36 -3.39 1.38 -0.45 0.91 -0.44

**C=C[C@@H](O/C=C\C(=O)O)[S@@](C)=O**

Energy above the relaxed shape: 0.15 eV

atom x y z Fx Fy Fz
C1 -1.52 -1.02 2.04 0.00 0.00 0.00
C2 -1.49 0.29 1.82 -0.02 -0.01 0.03
C3 -0.44 0.97 1.02 0.02 -0.03 -0.02
O4 0.51 0.05 0.54 -0.02 0.02 -0.01
C5 1.70 0.57 0.18 -0.01 0.00 0.00
C6 2.55 -0.06 -0.64 0.02 0.02 0.01
C7 2.24 -1.32 -1.33 0.00 -0.02 0.00
O8 1.16 -1.86 -1.39 0.00 0.00 0.00
O9 3.33 -1.81 -1.95 0.01 0.01 -0.01
S10 -1.16 1.85 -0.45 -0.03 0.05 0.02
C11 -1.86 0.40 -1.24 -2.56 2.31 0.57
O12 -2.28 2.67 0.08 0.00 0.01 -0.01
H13 -0.74 -1.67 1.66 0.00 0.01 0.00
H14 -2.31 -1.46 2.63 0.01 0.01 -0.01
H15 -2.27 0.95 2.18 0.01 -0.01 0.00
H16 0.03 1.78 1.59 0.00 0.01 0.00
H17 1.96 1.52 0.63 0.00 -0.01 0.00
H18 3.52 0.38 -0.81 -0.01 -0.01 0.00
H19 3.04 -2.62 -2.39 -0.01 0.00 0.00
H20 -2.63 -0.01 -0.60 -0.04 0.04 0.00
H21 -1.12 -0.27 -1.40 2.69 -2.45 -0.58
H22 -2.27 0.74 -2.18 -0.05 0.04 0.01

**Nc1ccc(/C=C/c2ccccc2)cc1**

Energy above the relaxed shape: 2.60 eV

atom x y z Fx Fy Fz
N1 1.14 1.78 5.24 -1.48 0.02 -0.70
C2 0.91 1.25 3.92 0.03 0.99 2.31
C3 -0.32 1.40 3.31 1.89 -2.27 -3.21
C4 -0.45 0.82 1.95 -5.79 5.07 6.96
C5 0.59 0.31 1.41 -0.94 -2.73 -7.16
C6 0.43 -0.19 0.03 0.66 -1.73 -2.56
C7 -0.64 -0.03 -0.83 2.20 -0.69 -0.46
C8 -0.68 -0.57 -2.27 -2.18 2.63 2.50
C9 0.12 -1.57 -2.72 -1.92 0.09 -3.28
C10 -0.12 -2.00 -4.07 5.20 -3.83 2.02
C11 -0.99 -1.47 -4.88 -4.89 2.91 -1.56
C12 -1.92 -0.42 -4.41 4.55 -1.89 4.11
C13 -1.73 0.03 -3.05 1.79 -2.88 -3.35
C14 1.72 0.13 2.00 6.00 -0.77 2.99
C15 1.95 0.62 3.30 -0.77 -0.84 -2.40
H16 1.87 1.29 5.74 -0.22 -0.03 0.17
H17 0.25 1.86 5.77 1.28 -0.18 -0.33
H18 -1.09 1.86 3.82 -1.73 0.87 0.77
H19 -1.49 0.97 1.62 0.98 -0.53 -0.71
H20 1.31 -0.85 -0.42 -1.71 1.44 1.19
H21 -1.43 0.64 -0.55 -0.46 0.08 0.08
H22 0.74 -2.08 -2.10 1.78 -1.19 1.41
H23 0.57 -2.92 -4.46 -1.82 2.29 0.94
H24 -1.24 -1.87 -5.85 0.48 -0.05 -0.15
H25 -2.60 -0.02 -5.02 -2.30 1.24 -1.94
H26 -2.33 0.77 -2.66 -1.08 1.36 0.87
H27 2.55 -0.42 1.49 -0.79 0.64 0.45
H28 2.90 0.44 3.70 1.26 -0.02 1.05